Proton affinities (computed, isolated molecules, 298.15 K, from a machine-learned potential, ±1.9 kJ/mol)

COC(N)(O)CP(C)C:

ion formed: atom, proton affinity (kJ/mol)
COC(N)(O)C[PH+](C)C: P, 985
COC([NH3+])(O)CP(C)C: N, 931

NC(=O)c1cc(O)on1:

NC(=[OH+])c1cc(O)on1: O, 859
NC(=O)c1cc(O)o[nH+]1: N, 850
NC(=O)c1cc([OH2+])on1: O, 641

NC1CCCC(S)N1:

NC1CCCC(S)[NH2+]1: N, 951
[NH3+]C1CCCC(S)N1: N, 916

C=CCNC[N+](=O)[O-]:

C=CC[NH2+]C[N+](=O)[O-]: N, 857

CCCSCCl:

CCC[SH+]CCl: S, 815

CC1(C)OCCO1:

CC1(C)OCC[OH+]1: O, 822

COC(=O)C(O)C=O:

COC(=[OH+])C(O)C=O: O, 824
COC(=O)C(O)C=[OH+]: O, 799
COC(=O)C([OH2+])C=O: O, 798

CC=CC(=O)CN:

CC=CC(=O)C[NH3+]: N, 927
CC=CC(=[OH+])CN: O, 909

Clc1ccno1:

Clc1cc[nH+]o1: N, 832

N#CC[SiH3]:

[NH+]#CC[SiH3]: N, 803

COC(=O)N1CCCO1:

COC(=[OH+])N1CCCO1: O, 894
COC(=O)N1CCC[OH+]1: O, 831
C[OH+]C(=O)N1CCCO1: O, 784